# Computed proton affinities (gas phase, 298.15 K, ±0.018 eV)

## C1CNCCOC1

ion formed	atom	proton affinity (eV)
C1C[NH2+]CCOC1	N	9.776

## C1CNCNC1

ion formed	atom	proton affinity (eV)
C1CNC[NH2+]C1	N	9.842

## C1CNCOC1

ion formed	atom	proton affinity (eV)
C1C[NH2+]COC1	N	9.546

## C1CNCSC1

ion formed	atom	proton affinity (eV)
C1C[NH2+]CSC1	N	9.588
C1CNC[SH+]C1	S	8.909